# Conformers of COC/C=C/c1cccc(C#N)c1, calculated (isolated molecules, atoms numbered as in the SMILES, hydrogens last, ±0.4 kJ/mol)

conformer: shape | ΔE (kJ/mol)
1: C1-O2-C3-C4 -178°; O2-C3-C4-C5 1°; C4-C5-C6-C7 -167° | 0.0
2: C1-O2-C3-C4 -70°; O2-C3-C4-C5 124°; C4-C5-C6-C7 -10° | 1.5
3: C1-O2-C3-C4 -177°; O2-C3-C4-C5 -125°; C4-C5-C6-C7 -12° | 2.5
4: C1-O2-C3-C4 -177°; O2-C3-C4-C5 -127°; C4-C5-C6-C7 15° | 2.5
5: C1-O2-C3-C4 175°; O2-C3-C4-C5 127°; C4-C5-C6-C7 165° | 2.6